Calculated conformers of C[Si](C)(C)COC(=O)CC#N (isolated molecules, atoms numbered as in the SMILES, hydrogens last, from a machine-learned potential, ±0.4 kJ/mol)

conformer: shape | relative energy (kJ/mol)
1: C1-Si2-C5-O6 -58°; Si2-C5-O6-C7 97°; C5-O6-C7-O8 6°; O6-C7-C9-C10 62° | 0.0
2: C1-Si2-C5-O6 -177°; Si2-C5-O6-C7 179°; C5-O6-C7-O8 1°; O6-C7-C9-C10 16° | 0.1
3: C1-Si2-C5-O6 -60°; Si2-C5-O6-C7 -180°; C5-O6-C7-O8 0°; O6-C7-C9-C10 -180° | 3.5
4: C1-Si2-C5-O6 -66°; Si2-C5-O6-C7 -93°; C5-O6-C7-O8 0°; O6-C7-C9-C10 -171° | 3.7